Heats of reaction, computed (gas phase, 298.15 K, ±0.4 to 1 kcal/mol)

reaction,ΔH (kcal/mol),Gibbs energy of reaction (kcal/mol)
CC(C)CC=O + O ⇌ CC(C)CC(O)O,-6.7,4.6
CC(C)CC=O + CO ⇌ COC(O)CC(C)C,-11.5,1.1
CC(N)(O)F + C ⇌ CC + NC(O)F,8.6,7.5
CC(N)(O)F ⇌ C=C(N)F + O,23.0,11.7
FC(F)(F)c1nc(-c2ccccc2)co1 + O[N+](=O)[O-] ⇌ O=[N+]([O-])c1ccccc1-c1coc(C(F)(F)F)n1 + O,-25.2,-23.4
FC(F)(F)c1nc(-c2ccccc2)co1 + O[N+](=O)[O-] ⇌ O=[N+]([O-])c1ccc(-c2coc(C(F)(F)F)n2)cc1 + O,-29.9,-28.4
C#CCN=CC + [H][H] ⇌ C=CCN=CC,-42.3,-33.4
C#CCN=CC + [H][H] ⇌ C#CCNCC,-21.3,-12.4
CNC(=O)CP(=O)(OC)OC + O ⇌ CN + COP(=O)(CC(=O)O)OC,9.9,9.1
CNC(=O)CP(=O)(OC)OC + C ⇌ CCP(=O)(OC)OC + CNC=O,11.2,8.0
Fc1ccc(F)o1 + O[N+](=O)[O-] ⇌ O=[N+]([O-])c1cc(F)oc1F + O,-22.9,-22.1
Fc1ccc(F)o1 + ClCl ⇌ Fc1cc(Cl)c(F)o1 + Cl,-23.6,-23.7